Bond strengths (calculated, isolated molecules, 298.15 K, some bonds left out, ±0.6 kcal/mol)

**Nc1ccc(C(NC2CC2)C(=O)O)cc1**

bond: radicals formed, bond dissociation enthalpy (kcal/mol)
C-N: amino radical ([NH2]) + O=C(O)C(NC1CC1)c1cc[c]cc1, 104.4
C-C: Nc1cc[c]cc1 + O=C(O)[CH]NC1CC1, 82.9
C-N: Nc1ccc([CH]C(=O)O)cc1 + [NH]C1CC1, 62.6
C-N: [NH]C(C(=O)O)c1ccc(N)cc1 + [CH]1CC1, 94.2
C-C: Nc1ccc([CH]NC2CC2)cc1 + O=[C]O, 74.1
C-O: Nc1ccc(C([C]=O)NC2CC2)cc1 + hydroxyl radical ([OH]), 108.6
N-H: [NH]c1ccc(C(NC2CC2)C(=O)O)cc1 + hydrogen atom ([H]), 90.9
C-H: Nc1[c]cc(C(NC2CC2)C(=O)O)cc1 + hydrogen atom ([H]), 113.2
C-H: Nc1c[c]c(C(NC2CC2)C(=O)O)cc1 + hydrogen atom ([H]), 112.8
C-H: Nc1ccc([C](NC2CC2)C(=O)O)cc1 + hydrogen atom ([H]), 76.2
N-H: Nc1ccc(C([N]C2CC2)C(=O)O)cc1 + hydrogen atom ([H]), 91.8
C-H: Nc1ccc(C(N[C]2CC2)C(=O)O)cc1 + hydrogen atom ([H]), 99.6
C-H: Nc1ccc(C(NC2[CH]C2)C(=O)O)cc1 + hydrogen atom ([H]), 109.3

**CCc1ccc2nc(OC(C)=O)[nH]c2c1**

C-C: methyl radical ([CH3]) + [CH2]c1ccc2nc(OC(C)=O)[nH]c2c1, 77.1
C-C: ethyl radical ([CH2]C) + CC(=O)Oc1nc2cc[c]cc2[nH]1, 102.4
C-O: CCc1ccc2n[c][nH]c2c1 + CC([O])=O, 106.1
C-O: CCc1ccc2nc([O])[nH]c2c1 + acetyl radical (C[C]=O), 65.5
C-C: CCc1ccc2nc(O[C]=O)[nH]c2c1 + methyl radical ([CH3]), 95.9
C-H: [CH2]Cc1ccc2nc(OC(C)=O)[nH]c2c1 + hydrogen atom ([H]), 101.6
C-H: C[CH]c1ccc2nc(OC(C)=O)[nH]c2c1 + hydrogen atom ([H]), 86.9
C-H: CCc1[c]cc2nc(OC(C)=O)[nH]c2c1 + hydrogen atom ([H]), 112.9
C-H: CCc1c[c]c2nc(OC(C)=O)[nH]c2c1 + hydrogen atom ([H]), 114.4
C-H: [CH2]C(=O)Oc1nc2ccc(CC)cc2[nH]1 + hydrogen atom ([H]), 98.1
N-H: CCc1ccc2c(c1)[N]C(OC(C)=O)=N2 + hydrogen atom ([H]), 98.1
C-H: CCc1[c]c2[nH]c(OC(C)=O)nc2cc1 + hydrogen atom ([H]), 113.7

**CC(=O)OCNc1cccc([N+](=O)[O-])c1**

C-C: methyl radical ([CH3]) + O=[C]OCNc1cccc([N+](=O)[O-])c1, 94.8
C-O: acetyl radical (C[C]=O) + [O]CNc1cccc([N+](=O)[O-])c1, 102.3
C-O: CC([O])=O + [CH2]Nc1cccc([N+](=O)[O-])c1, 85.5
C-N: [CH2]OC(C)=O + [NH]c1cccc([N+](=O)[O-])c1, 80.2
C-N: CC(=O)OC[NH] + O=[N+]([O-])c1c[c]ccc1, 105.6
C-H: [CH2]C(=O)OCNc1cccc([N+](=O)[O-])c1 + hydrogen atom ([H]), 98.5
C-H: CC(=O)O[CH]Nc1cccc([N+](=O)[O-])c1 + hydrogen atom ([H]), 98.0
N-H: CC(=O)OC[N]c1cccc([N+](=O)[O-])c1 + hydrogen atom ([H]), 94.5
C-H: CC(=O)OCNc1[c]ccc([N+](=O)[O-])c1 + hydrogen atom ([H]), 113.4
C-H: CC(=O)OCNc1c[c]cc([N+](=O)[O-])c1 + hydrogen atom ([H]), 113.3
C-H: CC(=O)OCNc1cc[c]c([N+](=O)[O-])c1 + hydrogen atom ([H]), 116.5
C-H: CC(=O)OCNc1[c]c([N+](=O)[O-])ccc1 + hydrogen atom ([H]), 115.4
C-N: CC(=O)OCNc1c[c]ccc1 + O=[N+][O-], 73.9

**C=CN1CCN(C(C)C)CC1**

C-N: vinyl radical ([CH]=C) + CC(C)N1CC[N]CC1, 97.3
C-N: C=CN1CC[N]CC1 + isopropyl radical (C[CH]C), 79.3
C-C: C=CN1CCN([CH]C)CC1 + methyl radical ([CH3]), 81.3
C-H: [CH]=CN1CCN(C(C)C)CC1 + hydrogen atom ([H]), 112.4
C-H: C=[C]N1CCN(C(C)C)CC1 + hydrogen atom ([H]), 107.1
C-H: C=CN1[CH]CN(C(C)C)CC1 + hydrogen atom ([H]), 92.4
C-H: C=CN1C[CH]N(C(C)C)CC1 + hydrogen atom ([H]), 92.0
C-H: C=CN1CCN([C](C)C)CC1 + hydrogen atom ([H]), 92.3
C-H: [CH2]C(C)N1CCN(C=C)CC1 + hydrogen atom ([H]), 101.3